## Calculated bond lengths and angles (gas phase, atoms numbered as in the SMILES, hydrogens last)

### N/C=N/OC(=O)C[C@H]1CO1

bond,length (Å)
N1-C2,1.366
C2=N3,1.279
N3-O4,1.425
O4-C5,1.361
C5=O6,1.199
C5-C7,1.505
C7-C8,1.499
C8-C9,1.456
C9-O10,1.433
O10-C8,1.429
N1-H11,1.006
N1-H12,1.003
C2-H13,1.084
C7-H14,1.090
C7-H15,1.089
C8-H16,1.083
C9-H17,1.083
C9-H18,1.082

angle,value (degrees)
N1-C2-N3,120.8
C2-N3-O4,107.5
N3-O4-C5,113.7
O4-C5-O6,117.5
O4-C5-C7,117.9
O6-C5-C7,124.7
C5-C7-C8,110.7
C7-C8-C9,121.0
C7-C8-O10,114.7
C9-C8-O10,59.6
C8-C9-O10,59.3
C9-O10-C8,61.2

### CC(=O)Oc1c[nH]c2cc(C(C)=O)ccc12

bond,length (Å)
C1-C2,1.498
C2=O3,1.201
C2-O4,1.354
O4-C5,1.377
C5:C6,1.371
C6:N7,1.379
N7:C8,1.371
C8:C9,1.389
C9:C10,1.389
C10-C11,1.492
C11-C12,1.508
C11=O13,1.216
C10:C14,1.413
C14:C15,1.381
C15:C16,1.400
C16:C5,1.425
C16:C8,1.412
C1-H17,1.083
C1-H18,1.088
C1-H19,1.088
C6-H20,1.071
N7-H21,1.001
C9-H22,1.081
C12-H23,1.085
C12-H24,1.090
C12-H25,1.090
C14-H26,1.080
C15-H27,1.080

angle,value (degrees)
C1-C2-O3,126.1
C1-C2-O4,110.0
O3-C2-O4,124.0
C2-O4-C5,120.4
O4-C5-C6,131.8
O4-C5-C16,119.7
C6-C5-C16,108.5
C5-C6-N7,107.9
C6-N7-C8,109.9
N7-C8-C9,130.4
N7-C8-C16,107.6
C9-C8-C16,122.0
C8-C9-C10,117.8
C9-C10-C11,117.5

### CC(=O)N[C@H]1CCC[C@H]2CCC[C@H]2C1

bond,length (Å)
C1-C2,1.510
C2=O3,1.220
C2-N4,1.356
N4-C5,1.457
C5-C6,1.522
C6-C7,1.523
C7-C8,1.528
C8-C9,1.523
C9-C10,1.537
C10-C11,1.524
C11-C12,1.524
C12-C13,1.539
C13-C14,1.523
C14-C5,1.530
C13-C9,1.562
C1-H15,1.088
C1-H16,1.087
C1-H17,1.088
N4-H18,1.004
C5-H19,1.093
C6-H20,1.097
C6-H21,1.093
C7-H22,1.094
C7-H23,1.091
C8-H24,1.095
C8-H25,1.093
C9-H26,1.094
C10-H27,1.094
C10-H28,1.090
C11-H29,1.089
C11-H30,1.093
C12-H31,1.094
C12-H32,1.089
C13-H33,1.093
C14-H34,1.091
C14-H35,1.095

angle,value (degrees)
C1-C2-O3,121.9
C1-C2-N4,115.9
O3-C2-N4,122.2
C2-N4-C5,121.9
N4-C5-C6,107.6
N4-C5-C14,110.6
C6-C5-C14,114.0
C5-C6-C7,115.5
C6-C7-C8,115.1
C7-C8-C9,114.8
C8-C9-C10,111.9
C8-C9-C13,117.1
C10-C9-C13,105.2
C9-C10-C11,104.5

### CC(=O)N[C@H]1CCC[C@@H]2CCC[C@@H]2C1

bond,length (Å)
C1-C2,1.510
C2=O3,1.220
C2-N4,1.357
N4-C5,1.457
C5-C6,1.524
C6-C7,1.526
C7-C8,1.538
C8-C9,1.525
C9-C10,1.539
C10-C11,1.525
C11-C12,1.524
C12-C13,1.536
C13-C14,1.523
C14-C5,1.533
C13-C9,1.569
C1-H15,1.088
C1-H16,1.088
C1-H17,1.087
N4-H18,1.004
C5-H19,1.091
C6-H20,1.095
C6-H21,1.092
C7-H22,1.092
C7-H23,1.092
C8-H24,1.091
C8-H25,1.092
C9-H26,1.094
C10-H27,1.090
C10-H28,1.094
C11-H29,1.093
C11-H30,1.089
C12-H31,1.094
C12-H32,1.090
C13-H33,1.095
C14-H34,1.091
C14-H35,1.091

angle,value (degrees)
C1-C2-O3,121.9
C1-C2-N4,115.8
O3-C2-N4,122.3
C2-N4-C5,122.2
N4-C5-C6,107.3
N4-C5-C14,110.8
C6-C5-C14,113.8
C5-C6-C7,115.7
C6-C7-C8,115.5
C7-C8-C9,114.8
C8-C9-C10,111.8
C8-C9-C13,114.9
C10-C9-C13,105.1
C9-C10-C11,104.8